Calculated positions (nm), relaxed molecules. Atoms in the order of the SMILES, hydrogens last

Positions:
C1 0.4078 -0.1505 -0.1561
S2 0.3266 0.0092 -0.1737
O3 0.2100 -0.0119 -0.2624
C4 0.2653 0.0178 -0.0078
C5 0.1330 0.0223 0.0126
C6 0.0728 0.0357 0.1435
C7 -0.0600 0.0380 0.1680
C8 -0.1653 0.0277 0.0690
C9 -0.2956 0.0329 0.1006
C10 -0.4052 0.0234 -0.0004
O11 -0.4871 0.1399 -0.0005
H12 0.4847 -0.1437 -0.0793
H13 0.3322 -0.2242 -0.1298
H14 0.4527 -0.1738 -0.2523
H15 0.3392 0.0265 0.0709
H16 0.0703 0.0150 -0.0756
H17 0.1406 0.0442 0.2274
H18 -0.0925 0.0487 0.2708
H19 -0.1377 0.0147 -0.0350
H20 -0.3258 0.0470 0.2038
H21 -0.4726 -0.0586 0.0237
H22 -0.3632 0.0046 -0.0994
H23 -0.4303 0.2151 -0.0183

SMILES: C[S@@](=O)/C=C/C=C\C=C\CO

---

Positions:
C1 0.1415 0.1493 -0.0898
S2 0.0837 -0.0072 -0.1582
N3 0.0775 -0.1042 -0.0206
C4 -0.0264 -0.1129 0.0682
S5 -0.0173 -0.1999 0.2063
N6 -0.1374 -0.0415 0.0289
C7 -0.2510 -0.0397 0.1001
N8 -0.3518 -0.0329 0.1568
H9 0.1447 0.2190 -0.1734
H10 0.2412 0.1380 -0.0483
H11 0.0725 0.1862 -0.0144
H12 0.1593 -0.1560 0.0072
H13 -0.1364 0.0020 -0.0626

SMILES: CSNC(=S)NC#N

---

Positions:
N1 0.1722 -0.4481 -0.0750
C2 0.1026 -0.3490 -0.0062
C3 -0.0186 -0.3000 -0.0555
C4 -0.0856 -0.1980 0.0104
C5 -0.0318 -0.1406 0.1254
N6 -0.1005 -0.0367 0.1933
C7 -0.1232 0.0890 0.1456
S8 -0.2049 0.2011 0.2384
N9 -0.0762 0.1141 0.0220
C10 -0.0850 0.2429 -0.0417
C11 0.0220 0.3507 -0.0146
C12 0.0108 0.3888 -0.1640
C13 -0.0479 0.2483 -0.1906
C14 0.0896 -0.1883 0.1742
C15 0.1557 -0.2920 0.1098
H16 0.1149 -0.5077 -0.1322
H17 0.2361 -0.5014 -0.0184
H18 -0.0613 -0.3432 -0.1451
H19 -0.1808 -0.1624 -0.0267
H20 -0.1283 -0.0494 0.2890
H21 -0.0176 0.0445 -0.0213
H22 -0.1842 0.2833 -0.0232
H23 -0.0002 0.4253 0.0611
H24 0.1182 0.3038 0.0068
H25 0.1019 0.4160 -0.2165
H26 -0.0640 0.4664 -0.1797
H27 0.0318 0.1773 -0.2131
H28 -0.1277 0.2372 -0.2637
H29 0.1322 -0.1438 0.2630
H30 0.2498 -0.3283 0.1489

SMILES: Nc1ccc(NC(=S)NC2CCC2)cc1

---

Positions:
C1 0.0885 -0.0534 0.2650
C2 0.0447 0.0221 0.1819
C3 -0.0031 0.1189 0.0836
C4 0.0349 0.2586 0.1308
O5 0.0853 0.3416 0.0598
C6 0.0486 0.0915 -0.0581
C7 -0.0035 -0.0337 -0.1119
C8 -0.0486 -0.1370 -0.1549
C9 -0.1020 -0.2620 -0.2082
H10 0.1262 -0.1215 0.3372
H11 -0.1126 0.1158 0.0831
H12 0.0121 0.2796 0.2367
H13 0.1575 0.0896 -0.0562
H14 0.0197 0.1751 -0.1217
H15 -0.0383 -0.3000 -0.2879
H16 -0.2018 -0.2471 -0.2488
H17 -0.1078 -0.3378 -0.1304

SMILES: C#C[C@@H](C=O)CC#CC

---

Positions:
C1 -0.2750 0.1600 0.0075
C2 -0.1698 0.0975 -0.0828
C3 -0.0728 0.0086 -0.0067
C4 0.0162 0.0764 0.0974
C5 0.1338 -0.0204 0.1149
C6 0.1629 -0.0678 -0.0274
C7 0.2271 -0.2037 -0.0354
F8 0.1451 -0.2995 0.0100
F9 0.2623 -0.2362 -0.1595
F10 0.3380 -0.2085 0.0401
C11 0.0263 -0.0619 -0.0982
O12 0.0035 -0.1035 -0.2087
H13 -0.3330 0.0830 0.0587
H14 -0.3444 0.2212 -0.0499
H15 -0.2298 0.2236 0.0835
H16 -0.2171 0.0379 -0.1608
H17 -0.1130 0.1757 -0.1337
H18 -0.1288 -0.0721 0.0426
H19 -0.0352 0.0960 0.1911
H20 0.0518 0.1719 0.0581
H21 0.1027 -0.1053 0.1758
H22 0.2203 0.0250 0.1623
H23 0.2290 0.0020 -0.0791

SMILES: CC[C@@H]1CC[C@@H](C(F)(F)F)C1=O

---

Positions:
O1 -0.0073 -0.2015 -0.1689
C2 0.1097 -0.1886 -0.1365
C3 0.1628 -0.0898 -0.0448
C4 0.0877 0.0032 0.0184
O5 0.1482 0.0895 0.1005
C6 -0.0616 0.0127 -0.0007
C7 -0.1328 0.1201 0.0759
O8 -0.0828 0.2003 0.1520
O9 -0.2637 0.1189 0.0508
H10 0.1854 -0.2567 -0.1788
H11 0.2692 -0.0900 -0.0259
H12 0.0811 0.1493 0.1384
H13 -0.0845 0.0254 -0.1065
H14 -0.1082 -0.0829 0.0235
H15 -0.3032 0.1901 0.1030

SMILES: O=C/C=C(/O)CC(=O)O

---

Positions:
C1 0.1668 0.0532 0.2434
C2 0.0908 0.1006 0.1228
O3 0.0217 0.2020 0.1242
N4 0.0977 0.0210 0.0133
C5 0.0341 0.0516 -0.1110
C6 0.0780 -0.0529 -0.2131
O7 0.0854 -0.1821 -0.1581
O8 -0.1100 0.0571 -0.1042
P9 -0.1953 -0.0385 -0.0119
O10 -0.1517 -0.1783 -0.0139
O11 -0.1981 0.0308 0.1279
O12 -0.3418 -0.0165 -0.0645
H13 0.0976 -0.0009 0.3079
H14 0.2036 0.1396 0.2976
H15 0.2493 -0.0127 0.2173
H16 0.1386 -0.0710 0.0194
H17 0.0608 0.1521 -0.1428
H18 0.1783 -0.0277 -0.2475
H19 0.0096 -0.0476 -0.2980
H20 -0.0010 -0.2037 -0.1187
H21 -0.1450 0.1124 0.1311
H22 -0.3696 -0.0887 -0.1214

SMILES: CC(=O)N[C@@H](CO)OP(=O)(O)O

---

Positions:
C1 0.0595 -0.0851 0.4486
C2 -0.0085 -0.1327 0.3287
C3 -0.0646 -0.1719 0.2289
C4 -0.1330 -0.2215 0.1143
C5 -0.1259 -0.1668 -0.0085
C6 -0.0467 -0.0490 -0.0397
N7 -0.0442 -0.0017 -0.1582
C8 0.0375 0.1164 -0.1806
C9 0.1432 0.0829 -0.2848
C10 -0.0528 0.2292 -0.2282
H11 0.1261 -0.0023 0.4248
H12 0.1187 -0.1647 0.4933
H13 -0.0126 -0.0508 0.5225
H14 -0.1944 -0.3094 0.1293
H15 -0.1811 -0.2108 -0.0904
H16 0.0098 -0.0037 0.0423
H17 0.0872 0.1469 -0.0874
H18 0.0952 0.0512 -0.3773
H19 0.2050 0.1703 -0.3056
H20 0.2076 0.0022 -0.2502
H21 -0.1044 0.1992 -0.3193
H22 0.0060 0.3186 -0.2492
H23 -0.1275 0.2536 -0.1529

SMILES: CC#C/C=C\C=N\C(C)C